Reaction thermochemistry, computed (isolated molecules, 298.15 K, from a machine-learned potential, ±0.03 eV)

| reaction | type | ΔH (eV) | Gibbs energy of reaction (eV) |
| --- | --- | --- | --- |
| C#CCOC(=O)C(O)CO → C#CCOC(=O)C(=O)CO + [H][H] | loss of hydrogen from the alcohol | 1.016 | 0.615 |
| C#CCOC(=O)C(O)CO + C → C#CCOC(=O)CO + CCO | exchange of groups with methane | 0.338 | 0.209 |
| O=C1CC1Cc1ccccc1 + ClCl → O=C1CC1Cc1ccc(Cl)cc1 + Cl | chlorination of the aromatic ring | -1.278 | -1.258 |
| O=C1CC1Cc1ccccc1 + O[N+](=O)[O-] → O=C1CC1Cc1ccccc1[N+](=O)[O-] + O | nitration of the aromatic ring with nitric acid | -1.236 | -1.165 |
| NCCc1ccc(Cl)cc1 + ClCl → NCCc1ccc(Cl)cc1Cl + Cl | chlorination of the aromatic ring | -1.266 | -1.236 |
| NCCc1ccc(Cl)cc1 + O[N+](=O)[O-] → NCCc1ccc(Cl)cc1[N+](=O)[O-] + O | nitration of the aromatic ring with nitric acid | -1.176 | -1.080 |
| CC(=O)NC1CCN(C#N)CC1 + O → CC(=O)O + N#CN1CCC(N)CC1 | hydrolysis of the C(=O)-N bond | 0.233 | 0.190 |
| CC(=O)NC1CCN(C#N)CC1 + C → CC + N#CN1CCC(NC=O)CC1 | exchange of groups with methane | 0.397 | 0.378 |
| C=CC(=O)CC(F)F + O → C=CC(O)(O)CC(F)F | hydration of the carbonyl group | -0.232 | 0.292 |
| C=CC(=O)CC(F)F + CN → C=CC(CC(F)F)=NC + O | imine formation with methylamine | -0.058 | -0.007 |
| Nc1ccc(C2C=CC3=CC=CC32)cc1 + ClCl → Nc1ccc(C2C=CC3=CC=CC32Cl)cc1 + Cl | chlorination of a saturated carbon | -1.223 | -1.181 |
| Nc1ccc(C2C=CC3=CC=CC32)cc1 + ClCl → Nc1ccc(C2(Cl)C=CC3=CC=CC32)cc1 + Cl | chlorination of a saturated carbon | -1.286 | -1.239 |